Calculated acidities (isolated molecules, 298.15 K, machine-learned potential, ±1.9 kJ/mol)

O=C(S)CC1CO1:

ion formed	atom	deprotonation enthalpy (kJ/mol)
O=C([S-])CC1CO1	S	1387.1
O=C(S)[CH-]C1CO1	C	1461.7

O=C(S)Cc1cccs1:

ion formed	atom	deprotonation enthalpy (kJ/mol)
O=C([S-])Cc1cccs1	S	1381.8
O=C(S)[CH-]c1cccs1	C	1425.9